Bond dissociation enthalpies of C=COC(C=C)c1ccc(C)cc1, calculated (isolated molecules, 298.15 K, ±2 kJ/mol)

bond: radicals formed | bond dissociation enthalpy (kJ/mol)
C-O: C=C[O] + C=C[CH]c1ccc(C)cc1 | 183
C-H: C=CO[C](C=C)c1ccc(C)cc1 + hydrogen atom, [H] | 323
C-C: C=C[CH]OC=C + Cc1cc[c]cc1 | 362
C-C: C=CO[CH]c1ccc(C)cc1 + vinyl radical, [CH]=C | 362
C-H: [CH2]c1ccc(C(C=C)OC=C)cc1 + hydrogen atom, [H] | 375
C-O: vinyl radical, [CH]=C + C=CC([O])c1ccc(C)cc1 | 425
C-C: C=COC(C=C)c1cc[c]cc1 + methyl radical, [CH3] | 433
C-H: C=[C]C(OC=C)c1ccc(C)cc1 + hydrogen atom, [H] | 458
C-H: C=[C]OC(C=C)c1ccc(C)cc1 + hydrogen atom, [H] | 459
C-H: [CH]=CC(OC=C)c1ccc(C)cc1 + hydrogen atom, [H] | 467
C-H: C=COC(C=C)c1c[c]c(C)cc1 + hydrogen atom, [H] | 471
C-H: [CH]=COC(C=C)c1ccc(C)cc1 + hydrogen atom, [H] | 471
C-H: C=COC(C=C)c1[c]cc(C)cc1 + hydrogen atom, [H] | 471